Deprotonation enthalpies, calculated (gas phase, 298.15 K, from a machine-learned potential, ±0.5 kcal/mol):

O=C(NCO)NCBr:

ion formed,atom,deprotonation enthalpy (kcal/mol)
O=C([N-]CO)NCBr,N,342.0
O=C(NC[O-])NCBr,O,345.9

OCc1cccc(O)n1:

ion formed,atom,deprotonation enthalpy (kcal/mol)
[O-]c1cccc(CO)n1,O,340.1
[O-]Cc1cccc(O)n1,O,367.9

Nc1cccnc1 (3-aminopyridine):

ion formed,atom,deprotonation enthalpy (kcal/mol)
[NH-]c1cccnc1,N,361.8

CC(=O)C(S)NC(=O)c1ccccc1:

ion formed,atom,deprotonation enthalpy (kcal/mol)
CC(=O)C([S-])NC(=O)c1ccccc1,S,332.5
CC(=O)C(S)[N-]C(=O)c1ccccc1,N,338.7
CC(=O)[C-](S)NC(=O)c1ccccc1,C,346.7
[CH2-]C(=O)C(S)NC(=O)c1ccccc1,C,347.9

N#CCNS(=O)(=O)CCl:

ion formed,atom,deprotonation enthalpy (kcal/mol)
N#CC[N-]S(=O)(=O)CCl,N,326.8
N#CCNS(=O)(=O)[CH-]Cl,C,348.1
N#C[CH-]NS(=O)(=O)CCl,C,348.5

FC(F)(F)C1CN(S)CCO1:

ion formed,atom,deprotonation enthalpy (kcal/mol)
FC(F)(F)C1CN([S-])CCO1,S,344.1

C=Cc1ccc(S(C)=O)o1:

ion formed,atom,deprotonation enthalpy (kcal/mol)
C=Cc1ccc(S([CH2-])=O)o1,C,367.8

CC(=O)ON1CCC(S(C)(=O)=O)CC1:

ion formed,atom,deprotonation enthalpy (kcal/mol)
CC(=O)ON1CC[C-](S(C)(=O)=O)CC1,C,360.4
[CH2-]S(=O)(=O)C1CCN(OC(C)=O)CC1,C,361.9
[CH2-]C(=O)ON1CCC(S(C)(=O)=O)CC1,C,363.3

O=C(NCCl)C(CF)[N+](=O)[O-]:

ion formed,atom,deprotonation enthalpy (kcal/mol)
O=C(NCCl)[C-](CF)[N+](=O)[O-],C,318.8
O=C([N-]CCl)C(CF)[N+](=O)[O-],N,330.4

NCc1ccccc1O:

ion formed,atom,deprotonation enthalpy (kcal/mol)
NCc1ccccc1[O-],O,347.6